## Enthalpies of isomers, calculated (gas phase, 298.15 K)

### C8H10O2 (±1.9 kJ/mol)

| isomer | ΔH relative to the lowest isomer listed (kJ/mol) |
| --- | --- |
| CC(=O)OC=C=CC1CC1 | 73.2 |
| OCc1ccc(C2CC2)o1 | 0.0 |

### C14H16N2O4S (±1.3 kJ/mol)

| isomer | ΔH relative to the lowest isomer listed (kJ/mol) |
| --- | --- |
| C=Cc1ccc(SC=O)cc1C(=O)O[C@H]1NCN[C@H]1OC | 9.3 |
| C=Cc1ccc(SC=O)cc1C(=O)O[C@H]1NCN[C@@H]1OC | 0.0 |

### C4H9BrOSi (±1.4 kJ/mol)

| isomer | ΔH relative to the lowest isomer listed (kJ/mol) |
| --- | --- |
| [SiH3][C@H](Br)C[C@@H]1CO1 | 282.9 |
| CC(=O)C[C@H]([SiH3])Br | 161.9 |
| CC(=O)[C@H](Br)C[SiH3] | 161.1 |
| CC(=O)C[SiH2]CBr | 120.7 |
| C=CC[SiH2]OCBr | 112.1 |
| C=C(C)[SiH2]OCBr | 110.7 |
| Br[SiH2]OCC1CC1 | 25.1 |
| CC(=O)CC[SiH2]Br | 8.0 |
| C=CCCO[SiH2]Br | 0.0 |

### C10H18O2 (±0.9 kJ/mol)

| isomer | ΔH relative to the lowest isomer listed (kJ/mol) |
| --- | --- |
| OCC[C@@H]1CC[C@H]([C@H]2CO2)CC1 | 2.6 |
| OCC[C@@H]1CC[C@@H]([C@H]2CO2)CC1 | 0.0 |

### C6H8N2 (±1.5 kJ/mol)

| isomer | ΔH relative to the lowest isomer listed (kJ/mol) |
| --- | --- |
| C#CC[C@H]1CCN=N1 | 125.4 |
| CC#C[C@H]1CCN=N1 | 120.5 |
| C=C(C)[C@H]1CN1C#N | 58.1 |
| N#C/C=C\[C@H]1C[C@H]1N | 0.0 |

### C12H20 (±0.9 kJ/mol)

| isomer | ΔH relative to the lowest isomer listed (kJ/mol) |
| --- | --- |
| C=CC[C@@H]1CC[C@H](C2CC2)CC1 | 3.7 |
| C=CC[C@@H]1CC[C@@H](C2CC2)CC1 | 0.0 |

### C17H18FN3O3 (±1.4 kJ/mol)

| isomer | ΔH relative to the lowest isomer listed (kJ/mol) |
| --- | --- |
| OCc1ccnc(Cc2coc(C#C[C@H]3N[C@@H](CO)C[C@H]3F)c2)n1 | 11.2 |
| OCc1ccnc(Cc2coc(C#C[C@H]3N[C@H](CO)C[C@H]3F)c2)n1 | 5.0 |
| OCc1ccnc(Cc2coc(C#C[C@H]3N[C@H](CO)C[C@@H]3F)c2)n1 | 4.4 |
| OCc1ccnc(Cc2coc(C#C[C@H]3N[C@@H](CO)C[C@@H]3F)c2)n1 | 0.0 |

### C18H30N2O4 (±4 kJ/mol)

| isomer | ΔH relative to the lowest isomer listed (kJ/mol) |
| --- | --- |
| CCO[C@H]1N[C@H](C(=O)[C@]23CCNC[C@H]2CCOC3)C[C@@H]2COC[C@H]21 | 54.0 |
| CO[C@]12CC[C@H]3CC[C@](O)(C(=O)O[C@H]4CCCCN4)C[C@H](N)[C@@]31C2 | 0.0 |